**Bond dissociation enthalpies (computed, gas phase, 298.15 K, ±0.6 kcal/mol)**

c1cnc(CCc2cc3ccccc3cn2)nc1:

bond	radicals formed	bond dissociation enthalpy (kcal/mol)
C-C	[c]1ncccn1 + [CH2]Cc1cc2ccccc2cn1	103.3
C-C	[CH2]c1ncccn1 + [CH2]c1cc2ccccc2cn1	69.1
C-C	[CH2]Cc1ncccn1 + [c]1cc2ccccc2cn1	102.6
C-H	[c]1cnc(CCc2cc3ccccc3cn2)nc1 + [H] (hydrogen atom)	114.4
C-H	[c]1ccnc(CCc2cc3ccccc3cn2)n1 + [H] (hydrogen atom)	105.8
C-H	[CH](Cc1cc2ccccc2cn1)c1ncccn1 + [H] (hydrogen atom)	89.6
C-H	[CH](Cc1ncccn1)c1cc2ccccc2cn1 + [H] (hydrogen atom)	88.3
C-H	[c]1c(CCc2ncccn2)ncc2ccccc12 + [H] (hydrogen atom)	113.5
C-H	[c]1cccc2cnc(CCc3ncccn3)cc12 + [H] (hydrogen atom)	113.4
C-H	[c]1ccc2cnc(CCc3ncccn3)cc2c1 + [H] (hydrogen atom)	112.6
C-H	[c]1ccc2cc(CCc3ncccn3)ncc2c1 + [H] (hydrogen atom)	113.0
C-H	[c]1cccc2cc(CCc3ncccn3)ncc12 + [H] (hydrogen atom)	113.3
C-H	[c]1nc(CCc2ncccn2)cc2ccccc12 + [H] (hydrogen atom)	105.7

CSCNC(=O)CS:

bond	radicals formed	bond dissociation enthalpy (kcal/mol)
C-S	[CH3] (methyl radical) + O=C(CS)NC[S]	75.0
C-S	C[S] + [CH2]NC(=O)CS	67.1
C-N	[CH2]SC + [NH]C(=O)CS	90.7
C-N	CSC[NH] + O=[C]CS	98.0
C-C	CSCN[C]=O + [CH2]S	81.8
C-S	[CH2]C(=O)NCSC + [SH] (sulfanyl radical)	71.3
C-H	[CH2]SCNC(=O)CS + [H] (hydrogen atom)	94.4
C-H	CS[CH]NC(=O)CS + [H] (hydrogen atom)	91.3
N-H	CSC[N]C(=O)CS + [H] (hydrogen atom)	108.3
C-H	CSCNC(=O)[CH]S + [H] (hydrogen atom)	85.5
S-H	CSCNC(=O)C[S] + [H] (hydrogen atom)	87.0